**Computed reaction thermochemistry (gas phase, 298.15 K, ±0.9 kcal/mol)**

reaction: heat of reaction (kcal/mol); Gibbs energy of reaction (kcal/mol)
C=CCC1C(=O)NC(=O)C1Cc1ccccc1 + C (methane) ⇌ C=C (ethylene) + CCC1C(=O)NC(=O)C1Cc1ccccc1: 6.0; 5.2
C=CCC1C(=O)NC(=O)C1Cc1ccccc1 + Br (hydrogen bromide) ⇌ CC(Br)CC1C(=O)NC(=O)C1Cc1ccccc1: -19.8; -8.1
C=CCC1C(=O)NC(=O)C1Cc1ccccc1 + BrBr (bromine) ⇌ O=C1NC(=O)C(CC(Br)CBr)C1Cc1ccccc1: -28.2; -15.6
C=CCC1C(=O)NC(=O)C1Cc1ccccc1 + C (methane) ⇌ C=CC (propene) + CC1C(=O)NC(=O)C1Cc1ccccc1: 3.5; 1.3